Computed positions (bohr) and forces (hartree/bohr, ±0.00018), distorted molecules. Atoms in the order of the SMILES, hydrogens last

# CC(=O)OCNC(=O)C(N)N

Energy above the relaxed shape: 0.4005 hartree

atom,x (bohr),y (bohr),z (bohr),Fx (hartree/bohr),Fy (hartree/bohr),Fz (hartree/bohr)
C1,-6.428,2.166,2.237,-0.0095,-0.0334,-0.1369
C2,-3.712,2.843,1.306,-0.0677,-0.0408,0.0718
O3,-1.971,3.678,2.508,-0.0092,0.0169,0.0195
O4,-3.422,1.853,-0.889,0.0516,0.0354,-0.0228
C5,-0.833,2.852,-1.485,-0.0097,-0.1838,-0.0736
N6,1.126,0.782,-0.624,-0.1487,0.4187,0.2230
C7,1.680,-0.980,-1.621,0.0453,-0.3795,-0.2733
O8,0.872,-1.767,-3.995,0.0365,0.0378,0.0906
C9,3.092,-2.964,-0.139,0.1102,0.1115,-0.0296
N10,4.896,-4.196,-1.675,-0.0791,0.4863,-0.2951
N11,4.761,-1.141,2.063,-0.2368,-0.1883,0.0951
H12,-7.088,3.038,3.675,-0.0306,0.0665,0.1042
H13,-8.024,2.630,0.623,0.0466,-0.0049,0.0319
H14,-6.948,0.182,2.500,0.0226,-0.0027,-0.0017
H15,-1.086,2.467,-3.395,0.0162,-0.0055,-0.0418
H16,-0.436,4.642,-1.369,0.0217,0.0943,0.0359
H17,1.420,1.225,1.302,0.0146,-0.0219,-0.0288
H18,2.099,-4.380,0.576,-0.0582,-0.0418,0.0578
H19,4.270,-4.479,-3.673,0.0116,0.0191,0.0620
H20,5.074,-5.472,-1.099,0.0854,-0.5177,0.2243
H21,6.094,-0.367,1.538,0.1786,0.0821,-0.0806
H22,5.043,-2.680,3.416,0.0086,0.0518,-0.0321

# COC[C@@H]1C(=O)OC[C@@H]1O

Energy above the relaxed shape: 0.0877 hartree

atom,x (bohr),y (bohr),z (bohr),Fx (hartree/bohr),Fy (hartree/bohr),Fz (hartree/bohr)
C1,3.236,-2.693,3.862,0.0000,-0.0003,-0.0003
O2,1.927,-0.754,2.571,0.0006,0.0004,-0.0008
C3,-0.198,-1.717,1.262,-0.0024,-0.0017,0.0018
C4,-1.565,0.503,0.087,-0.0281,-0.0515,-0.0055
C5,-3.460,-0.360,-1.884,-0.0241,-0.0148,0.0071
O6,-4.784,-2.191,-1.808,-0.0031,-0.0031,-0.0038
O7,-3.460,1.271,-3.846,-0.0319,-0.0095,-0.0187
C8,-1.676,3.272,-3.419,-0.0177,-0.0174,-0.0394
C9,-0.084,1.886,-1.721,0.0990,0.1699,0.1320
O10,2.172,1.138,-2.549,0.0279,-0.0432,-0.0454
H11,3.894,-4.143,2.546,0.0001,-0.0002,0.0000
H12,4.850,-1.830,4.789,-0.0002,0.0001,0.0000
H13,2.024,-3.582,5.277,-0.0001,0.0001,0.0001
H14,0.413,-3.038,-0.206,-0.0001,-0.0008,-0.0002
H15,-1.456,-2.734,2.545,-0.0001,-0.0001,0.0000
H16,-2.606,1.537,1.540,0.0080,0.0082,-0.0061
H17,-2.709,4.953,-2.833,0.0069,-0.0033,0.0088
H18,-0.681,3.623,-5.177,-0.0020,0.0026,-0.0027
H19,0.762,3.905,-0.180,-0.0247,-0.0378,-0.0307
H20,3.216,0.487,-1.210,-0.0081,0.0025,0.0039